Bond lengths and angles (calculated, isolated molecules, atoms numbered as in the SMILES, hydrogens last):

C#C[C@H](Br)COC

{"bond": "C1#C2", "length_angstrom": 1.205}
{"bond": "C2-C3", "length_angstrom": 1.450}
{"bond": "C3-Br4", "length_angstrom": 1.958}
{"bond": "C3-C5", "length_angstrom": 1.516}
{"bond": "C5-O6", "length_angstrom": 1.400}
{"bond": "O6-C7", "length_angstrom": 1.410}

{"angle": "C1-C2-C3", "value_degrees": 177.9}
{"angle": "C2-C3-Br4", "value_degrees": 109.6}
{"angle": "C2-C3-C5", "value_degrees": 111.5}
{"angle": "Br4-C3-C5", "value_degrees": 110.0}
{"angle": "C3-C5-O6", "value_degrees": 108.5}
{"angle": "C5-O6-C7", "value_degrees": 111.6}

C[C@H](S)Br

{"bond": "C1-C2", "length_angstrom": 1.513}
{"bond": "C2-S3", "length_angstrom": 1.796}
{"bond": "C2-Br4", "length_angstrom": 1.962}

{"angle": "C1-C2-S3", "value_degrees": 109.2}
{"angle": "C1-C2-Br4", "value_degrees": 109.5}
{"angle": "S3-C2-Br4", "value_degrees": 112.3}

O=[N+]([O-])[C@](O)(S)[C@@](Br)(c1noc(O)n1)C(F)(F)F

{"bond": "O1=N2", "length_angstrom": 1.210}
{"bond": "N2-O3", "length_angstrom": 1.219}
{"bond": "N2-C4", "length_angstrom": 1.566}
{"bond": "C4-O5", "length_angstrom": 1.364}
{"bond": "C4-S6", "length_angstrom": 1.806}
{"bond": "C4-C7", "length_angstrom": 1.570}
{"bond": "C7-Br8", "length_angstrom": 1.943}
{"bond": "C7-C9", "length_angstrom": 1.516}
{"bond": "C9:N10", "length_angstrom": 1.305}
{"bond": "N10:O11", "length_angstrom": 1.406}
{"bond": "O11:C12", "length_angstrom": 1.323}
{"bond": "C12-O13", "length_angstrom": 1.313}
{"bond": "C12:N14", "length_angstrom": 1.295}
{"bond": "C7-C15", "length_angstrom": 1.555}
{"bond": "C15-F16", "length_angstrom": 1.321}
{"bond": "C15-F17", "length_angstrom": 1.335}
{"bond": "C15-F18", "length_angstrom": 1.327}
{"bond": "N14:C9", "length_angstrom": 1.368}

{"angle": "O1-N2-O3", "value_degrees": 126.4}
{"angle": "O1-N2-C4", "value_degrees": 117.7}
{"angle": "O3-N2-C4", "value_degrees": 115.9}
{"angle": "N2-C4-O5", "value_degrees": 107.3}
{"angle": "N2-C4-S6", "value_degrees": 107.4}
{"angle": "N2-C4-C7", "value_degrees": 105.8}
{"angle": "O5-C4-S6", "value_degrees": 106.6}
{"angle": "O5-C4-C7", "value_degrees": 111.3}
{"angle": "S6-C4-C7", "value_degrees": 117.9}
{"angle": "C4-C7-Br8", "value_degrees": 106.4}
{"angle": "C4-C7-C9", "value_degrees": 114.7}
{"angle": "C4-C7-C15", "value_degrees": 112.3}
{"angle": "Br8-C7-C9", "value_degrees": 108.9}
{"angle": "Br8-C7-C15", "value_degrees": 105.9}